Conformers (calculated, isolated molecules, atoms numbered as in the SMILES, hydrogens last, machine-learned potential, ±0.4 kJ/mol)

**COC(CF)(Cc1ccc(C)cc1)OC**

conformer: shape | relative energy (kJ/mol)
1: C1-O2-C3-C4 -52°; O2-C3-C4-F5 -57°; O2-C3-C6-C7 175°; C3-C6-C7-C8 -101°; O2-C3-O14-C15 52° | 0.0
2: C1-O2-C3-C4 -51°; O2-C3-C4-F5 -43°; O2-C3-C6-C7 74°; C3-C6-C7-C8 -74°; O2-C3-O14-C15 62° | 7.5
3: C1-O2-C3-C4 -172°; O2-C3-C4-F5 174°; O2-C3-C6-C7 -67°; C3-C6-C7-C8 -69°; O2-C3-O14-C15 -61° | 8.0
4: C1-O2-C3-C4 -177°; O2-C3-C4-F5 58°; O2-C3-C6-C7 66°; C3-C6-C7-C8 -64°; O2-C3-O14-C15 -56° | 10.2
5: C1-O2-C3-C4 -166°; O2-C3-C4-F5 -168°; O2-C3-C6-C7 60°; C3-C6-C7-C8 -79°; O2-C3-O14-C15 -163° | 13.8

**COC(CF)(OC)Oc1ccccc1**

1: C1-O2-C3-C4 173°; O2-C3-C4-F5 175°; O2-C3-O6-C7 -174°; O2-C3-O8-C9 -70°; C3-O8-C9-C10 71° | 0.0
2: C1-O2-C3-C4 -176°; O2-C3-C4-F5 -172°; O2-C3-O6-C7 61°; O2-C3-O8-C9 -67°; C3-O8-C9-C10 -147° | 3.4
3: C1-O2-C3-C4 175°; O2-C3-C4-F5 -73°; O2-C3-O6-C7 173°; O2-C3-O8-C9 -72°; C3-O8-C9-C10 -136° | 4.1
4: C1-O2-C3-C4 -53°; O2-C3-C4-F5 -49°; O2-C3-O6-C7 62°; O2-C3-O8-C9 14°; C3-O8-C9-C10 -126° | 6.1
5: C1-O2-C3-C4 -176°; O2-C3-C4-F5 -50°; O2-C3-O6-C7 59°; O2-C3-O8-C9 -58°; C3-O8-C9-C10 -161° | 7.4

**COC(CN(C)C)(NC(C)=O)OC**

1: C1-O2-C3-C4 55°; O2-C3-C4-N5 38°; C3-C4-N5-C6 72°; O2-C3-N8-C9 179°; C3-N8-C9-C10 180° | 0.0
2: C1-O2-C3-C4 -172°; O2-C3-C4-N5 -48°; C3-C4-N5-C6 -147°; O2-C3-N8-C9 -54°; C3-N8-C9-C10 176° | 4.1
3: C1-O2-C3-C4 178°; O2-C3-C4-N5 -163°; C3-C4-N5-C6 -75°; O2-C3-N8-C9 -84°; C3-N8-C9-C10 -161°; hydrogen bond N8-H···N5 2.14 Å | 4.8
4: C1-O2-C3-C4 68°; O2-C3-C4-N5 60°; C3-C4-N5-C6 -63°; O2-C3-N8-C9 179°; C3-N8-C9-C10 179° | 5.9
5: C1-O2-C3-C4 84°; O2-C3-C4-N5 -166°; C3-C4-N5-C6 160°; O2-C3-N8-C9 -61°; C3-N8-C9-C10 -162°; hydrogen bond N8-H···N5 2.15 Å | 9.2

**COC(CN(C)C)(OC)c1ccc(C#N)cc1**

1: C1-O2-C3-C4 179°; O2-C3-C4-N5 168°; C3-C4-N5-C6 79°; O2-C3-O8-C9 57°; O2-C3-C10-C11 137° | 0.0
2: C1-O2-C3-C4 177°; O2-C3-C4-N5 -167°; C3-C4-N5-C6 -82°; O2-C3-O8-C9 65°; O2-C3-C10-C11 131° | 0.8
3: C1-O2-C3-C4 60°; O2-C3-C4-N5 174°; C3-C4-N5-C6 -146°; O2-C3-O8-C9 -56°; O2-C3-C10-C11 -23° | 2.5
4: C1-O2-C3-C4 64°; O2-C3-C4-N5 -69°; C3-C4-N5-C6 148°; O2-C3-O8-C9 -54°; O2-C3-C10-C11 163° | 6.4
5: C1-O2-C3-C4 179°; O2-C3-C4-N5 173°; C3-C4-N5-C6 -78°; O2-C3-O8-C9 54°; O2-C3-C10-C11 -46° | 8.4